## Geometry (computed, gas phase, Å, at the energy minimum)

18
C7H10O
C 0.7696 1.1508 -0.1784
C 3.2336 0.9879 0.3896
C -1.3886 -1.9304 0.4242
H 4.1726 1.5227 0.3317
H -1.2807 -0.5426 -1.9706
H -2.4300 -0.0878 0.8181
H -2.1500 0.8914 -1.4570
C 1.9775 1.7430 0.3400
C -0.2496 0.6801 -0.6222
H -1.9171 -2.4998 1.1869
C -1.4963 0.0912 -1.1079
H 3.2328 -0.0352 0.0383
H -3.1640 -1.0678 -0.4388
C -2.2085 -0.7341 -0.0319
H 2.0370 2.8220 0.2722
H -0.4353 -1.6083 0.8414
O 2.4783 1.2165 1.5763
H -1.1811 -2.5995 -0.4119

Structure: CCCC#C[C@@H]1CO1